Calculated deprotonation enthalpies (gas phase, 298.15 K, from a machine-learned potential, ±1.8 kJ/mol):

**O=C(O)C1NC1O**

ion formed	atom	deprotonation enthalpy (kJ/mol)
O=C([O-])C1NC1O	O	1379
O=C(O)C1NC1[O-]	O	1446
O=C(O)C1[N-]C1O	N	1488
O=C(O)[C-]1NC1O	C	1547

**NCc1ccc(-c2ccccc2)nn1**

ion formed	atom	deprotonation enthalpy (kJ/mol)
[NH-]Cc1ccc(-c2ccccc2)nn1	N	1598

**N#CC1CC1O**

ion formed	atom	deprotonation enthalpy (kJ/mol)
N#C[C-]1CC1O	C	1534